# Computed reaction thermochemistry (gas phase, 298.15 K, ±4 kJ/mol)

reaction: type | heat of reaction (kJ/mol) | ΔG (kJ/mol) | log10 K
CCCc1c(C)ccc(B(O)O)c1C(C)(O)C(N)=O + ClCl ⇌ CCCc1c(C)cc(Cl)c(B(O)O)c1C(C)(O)C(N)=O + Cl: chlorination of the aromatic ring | -130 | -130 | 22.7
CCCc1c(C)ccc(B(O)O)c1C(C)(O)C(N)=O + O[N+](=O)[O-] ⇌ CCCc1c(C)c([N+](=O)[O-])cc(B(O)O)c1C(C)(O)C(N)=O + O: nitration of the aromatic ring with nitric acid | -120 | -116 | 20.3
CCCc1c(C)ccc(B(O)O)c1C(C)(O)C(N)=O + C ⇌ CC + CCc1c(C)ccc(B(O)O)c1C(C)(O)C(N)=O: exchange of groups with methane | 29 | 22 | -3.8
CCCc1c(C)ccc(B(O)O)c1C(C)(O)C(N)=O + C ⇌ CC + CCCc1c(C)ccc(B(O)O)c1C(O)C(N)=O: exchange of groups with methane | 11 | 4 | -0.8
CCCc1c(C)ccc(B(O)O)c1C(C)(O)C(N)=O + ClCl ⇌ CCCc1c(C)c(Cl)cc(B(O)O)c1C(C)(O)C(N)=O + Cl: chlorination of the aromatic ring | -127 | -127 | 22.2
CCCc1c(C)ccc(B(O)O)c1C(C)(O)C(N)=O + ClCl ⇌ Cc1ccc(B(O)O)c(C(C)(O)C(N)=O)c1CC(C)Cl + Cl: chlorination of a saturated carbon | -120 | -118 | 20.7
CCCc1c(C)ccc(B(O)O)c1C(C)(O)C(N)=O + ClCl ⇌ CCC(Cl)c1c(C)ccc(B(O)O)c1C(C)(O)C(N)=O + Cl: chlorination of a saturated carbon | -124 | -120 | 21.0
CCCc1c(C)ccc(B(O)O)c1C(C)(O)C(N)=O + O[N+](=O)[O-] ⇌ CCCc1c(C)cc([N+](=O)[O-])c(B(O)O)c1C(C)(O)C(N)=O + O: nitration of the aromatic ring with nitric acid | -134 | -128 | 22.4